## Bonds broken and formed, calculated (isolated molecules, 298.15 K, bond dissociation enthalpies in kJ/mol, machine-learned potential, ±2 kJ/mol)

COS(=O)(=O)OCCN + [H][H] -> N + CCOS(=O)(=O)OC: ΔH -78.4 kJ/mol
  broken: N-C in COS(=O)(=O)OCCN 366.5, H-H in [H][H] 435.4
  formed: N-H in N 448.6, C-H in CCOS(=O)(=O)OC 431.7

COS(=O)(=O)OCCl + ClCl -> Cl + O=S(=O)(OCCl)OCCl: ΔH -97.2 kJ/mol
  broken: H-C in COS(=O)(=O)OCCl 428.0, Cl-Cl in ClCl 242.0
  formed: H-Cl in Cl 431.1, C-Cl in O=S(=O)(OCCl)OCCl 336.1